Conformers (computed, isolated molecules, atoms numbered as in the SMILES, hydrogens last, ±0.1 kcal/mol)

C=CC[C@H]1C[C@@H]1/C=C\CF:

conformer: shape | relative energy (kcal/mol)
- 1: C1-C2-C3-C4 5°; C2-C3-C4-C5 -149°; C5-C6-C7-C8 157°; C7-C8-C9-F10 -124° | 0.00
- 2: C1-C2-C3-C4 -119°; C2-C3-C4-C5 83°; C5-C6-C7-C8 149°; C7-C8-C9-F10 -124° | 0.88
- 3: C1-C2-C3-C4 2°; C2-C3-C4-C5 -153°; C5-C6-C7-C8 49°; C7-C8-C9-F10 -115° | 2.05
- 4: C1-C2-C3-C4 -120°; C2-C3-C4-C5 -154°; C5-C6-C7-C8 53°; C7-C8-C9-F10 -123° | 2.16

C=C[C@H](C(=C)c1nc(CSC)c(C#N)o1)N(C(=O)O)C1CCCC1:

- 1: C1-C2-C3-C4 129°; C2-C3-C4-C5 -13°; C3-C4-C6-N7 -5°; N7-C8-C9-S10 -72°; C8-C9-S10-C11 -178° | 0.00
- 2: C1-C2-C3-C4 -115°; C2-C3-C4-C5 5°; C3-C4-C6-N7 158°; N7-C8-C9-S10 75°; C8-C9-S10-C11 178° | 1.80
- 3: C1-C2-C3-C4 -113°; C2-C3-C4-C5 -108°; C3-C4-C6-N7 -163°; N7-C8-C9-S10 -74°; C8-C9-S10-C11 76° | 2.34
- 4: C1-C2-C3-C4 -120°; C2-C3-C4-C5 -111°; C3-C4-C6-N7 -160°; N7-C8-C9-S10 -79°; C8-C9-S10-C11 -69° | 4.22
- 5: C1-C2-C3-C4 9°; C2-C3-C4-C5 -119°; C3-C4-C6-N7 -163°; N7-C8-C9-S10 -79°; C8-C9-S10-C11 -69° | 4.38

C[S@](=O)C[C@](N)(O)C#N:

- 1: C1-S2-C4-C5 86°; S2-C4-C5-N6 176°; C4-C5-N6-H15 174°; C4-C5-O7-H17 -49°; hydrogen bond O7-H···O3 1.78 Å | 0.00
- 2: C1-S2-C4-C5 153°; S2-C4-C5-N6 55°; C4-C5-N6-H15 170°; C4-C5-O7-H17 53°; hydrogen bond O7-H···O3 1.89 Å | 0.66
- 3: C1-S2-C4-C5 173°; S2-C4-C5-N6 -69°; C4-C5-N6-H15 41°; C4-C5-O7-H17 91°; hydrogen bond N6-H···O3 2.03 Å | 1.27
- 4: C1-S2-C4-C5 76°; S2-C4-C5-N6 56°; C4-C5-N6-H15 -39°; C4-C5-O7-H17 162°; hydrogen bond N6-H···O3 1.98 Å | 2.44

C[S@](=O)C[C@@](N)(O)C#N:

- 1: C1-S2-C4-C5 165°; S2-C4-C5-N6 174°; C4-C5-N6-H15 -174°; C4-C5-O7-H17 42°; hydrogen bond O7-H···O3 1.84 Å | 0.00
- 2: C1-S2-C4-C5 95°; S2-C4-C5-N6 -60°; C4-C5-N6-H15 -168°; C4-C5-O7-H17 -63°; hydrogen bond N6-H···O3 2.24 Å; hydrogen bond O7-H···O3 1.96 Å | 0.62
- 3: C1-S2-C4-C5 162°; S2-C4-C5-N6 178°; C4-C5-N6-H15 -82°; C4-C5-O7-H17 44°; hydrogen bond O7-H···O3 1.84 Å | 1.46
- 4: C1-S2-C4-C5 171°; S2-C4-C5-N6 -64°; C4-C5-N6-H15 -88°; C4-C5-O7-H17 -158°; hydrogen bond N6-H···O3 2.04 Å | 1.68
- 5: C1-S2-C4-C5 170°; S2-C4-C5-N6 -74°; C4-C5-N6-H15 53°; C4-C5-O7-H17 68°; hydrogen bond N6-H···O3 2.08 Å | 3.07

C1CN[C@H]2C[C@H]3CCC[C@]32C1:

- 1: C5 on C4 equatorial; C9 on C10 axial; C6 on C10 equatorial | 0.00
- 2: C5 on C4 equatorial; C9 on C10 axial; C6 on C10 equatorial | 0.88
- 3: differs in other angles | 4.30
- 4: differs in other angles | 5.55

C1CN[C@H]2C[C@@H]3CCC[C@]32C1:

- 1: differs in other angles | 0.00
- 2: differs in other angles | 0.52
- 3: C5 on C4 equatorial; C9 on C10 axial; C6 on C10 equatorial | 1.37
- 4: differs in other angles | 2.07